Geometry and vibrations of C[S@](=O)/C=N\CO, C3H7NO2S, calculated (isolated molecules, Å, at the energy minimum)

14
C3H7NO2S
O 0.763 -1.477 -0.505
C 0.032 -1.084 -1.624
O -1.146 -0.945 1.237
H -1.009 2.037 -0.798
H -0.873 -1.682 -1.765
C -0.723 0.993 -0.662
N -0.390 0.312 -1.665
H 1.371 0.327 1.144
H 0.835 2.019 1.426
H 0.673 0.810 2.729
C 0.657 0.969 1.653
H 0.130 -1.589 0.227
S -0.996 0.531 1.091
H 0.676 -1.221 -2.488

Frequencies (harmonic, cm-1): 85, 122, 199, 218, 239, 280, 336, 449, 481, 583, 685, 748, 810, 826, 935, 962, 989, 1052, 1096, 1116, 1287, 1331, 1347, 1405, 1456, 1476, 1487, 1506, 1686, 3031, 3045, 3082, 3127, 3151, 3167, 3544
Zero-point energy: 283.1 kJ/mol
Entropy at 298.15 K (vibrations below 60 cm^-1 counted as 60): 365.5 J/(mol K)
Rotational constants (GHz): 3.361, 1.808, 1.602